**Computed bond dissociation enthalpies (gas phase, 298.15 K, ±0.5 kcal/mol)**

Cc1ncc([N+](=O)[O-])cn1

bond  radicals formed                    bond dissociation enthalpy (kcal/mol)
C-C   [CH3] + O=[N+]([O-])c1cn[c]nc1     104.7
C-H   [CH2]c1ncc([N+](=O)[O-])cn1 + [H]  92.2
C-H   Cc1n[c]c([N+](=O)[O-])cn1 + [H]    108.4
C-N   Cc1nc[c]cn1 + O=[N+][O-]           71.6

Clc1cnc(C2CC2)nc1

bond  radicals formed             bond dissociation enthalpy (kcal/mol)
C-Cl  [Cl] + [c]1cnc(C2CC2)nc1    97.2
C-C   Clc1cn[c]nc1 + [CH]1CC1     114.7
C-H   Clc1[c]nc(C2CC2)nc1 + [H]   107.4
C-H   Clc1cnc([C]2CC2)nc1 + [H]   102.9
C-H   Clc1cnc(C2[CH]C2)nc1 + [H]  109.1

Clc1cnc(Cc2ccccc2)nc1

bond  radicals formed                 bond dissociation enthalpy (kcal/mol)
C-Cl  [Cl] + [c]1cnc(Cc2ccccc2)nc1    96.9
C-C   Clc1cn[c]nc1 + [CH2]c1ccccc1    91.0
C-C   [CH2]c1ncc(Cl)cn1 + [c]1ccccc1  92.8
C-H   Clc1[c]nc(Cc2ccccc2)nc1 + [H]   107.6
C-H   Clc1cnc([CH]c2ccccc2)nc1 + [H]  82.2
C-H   Clc1cnc(Cc2[c]cccc2)nc1 + [H]   113.1
C-H   Clc1cnc(Cc2c[c]ccc2)nc1 + [H]   112.6
C-H   Clc1cnc(Cc2cc[c]cc2)nc1 + [H]   112.9

Clc1cncnc1

bond  radicals formed     bond dissociation enthalpy (kcal/mol)
C-Cl  [Cl] + [c]1cncnc1   96.5
C-H   Clc1[c]ncnc1 + [H]  107.9
C-H   Clc1cn[c]nc1 + [H]  110.0